**Computed conformers (gas phase, atoms numbered as in the SMILES, hydrogens last, ±0.1 kcal/mol)**

C[C@@H]1CSC[C@@H]1CCCCO

| conformer | shape | relative energy (kcal/mol) |
| --- | --- | --- |
| 1 | C5-C6-C7-C8 -178°; C6-C7-C8-C9 -61°; C7-C8-C9-C10 -178°; C8-C9-C10-O11 -64°; C9-C10-O11-H29 -179° | 0.00 |
| 2 | C5-C6-C7-C8 65°; C6-C7-C8-C9 178°; C7-C8-C9-C10 180°; C8-C9-C10-O11 63°; C9-C10-O11-H29 180° | 0.01 |
| 3 | C5-C6-C7-C8 66°; C6-C7-C8-C9 178°; C7-C8-C9-C10 -178°; C8-C9-C10-O11 -65°; C9-C10-O11-H29 68° | 0.39 |
| 4 | C5-C6-C7-C8 65°; C6-C7-C8-C9 175°; C7-C8-C9-C10 62°; C8-C9-C10-O11 56°; C9-C10-O11-H29 63° | 0.50 |
| 5 | C5-C6-C7-C8 67°; C6-C7-C8-C9 173°; C7-C8-C9-C10 -179°; C8-C9-C10-O11 61°; C9-C10-O11-H29 65° | 0.66 |

C[C@@H]1CSC[C@H]1CCCCO

| conformer | shape | relative energy (kcal/mol) |
| --- | --- | --- |
| 1 | C5-C6-C7-C8 -56°; C6-C7-C8-C9 -61°; C7-C8-C9-C10 -176°; C8-C9-C10-O11 -61°; C9-C10-O11-H29 -68° | 0.00 |
| 2 | C5-C6-C7-C8 -56°; C6-C7-C8-C9 -61°; C7-C8-C9-C10 -174°; C8-C9-C10-O11 -180°; C9-C10-O11-H29 180° | 0.01 |
| 3 | C5-C6-C7-C8 -56°; C6-C7-C8-C9 -62°; C7-C8-C9-C10 -177°; C8-C9-C10-O11 65°; C9-C10-O11-H29 -70° | 0.08 |
| 4 | C5-C6-C7-C8 -71°; C6-C7-C8-C9 -175°; C7-C8-C9-C10 -179°; C8-C9-C10-O11 -62°; C9-C10-O11-H29 -180° | 0.09 |
| 5 | C5-C6-C7-C8 -57°; C6-C7-C8-C9 -59°; C7-C8-C9-C10 -63°; C8-C9-C10-O11 76°; C9-C10-O11-H29 179° | 0.26 |